# Conformers (calculated, isolated molecules, atoms numbered as in the SMILES, hydrogens last, machine-learned potential, ±0.004 eV)

## NC[C@]1(CNc2nnoc2O)CCC[C@]1(Cl)NO

{"conformer": "1", "shape": "H19-N1-C2-C3 180°; N1-C2-C3-C4 -51°; C2-C3-C4-N5 -50°; C3-C4-N5-C6 146°; C4-N5-C6-N7 111°; hydrogen bond O11-H···N1 1.72 Å", "delta_e_ev": 0.000}
{"conformer": "2", "shape": "H19-N1-C2-C3 157°; N1-C2-C3-C4 51°; C2-C3-C4-N5 -78°; C3-C4-N5-C6 143°; C4-N5-C6-N7 102°; hydrogen bond O11-H···N1 1.69 Å", "delta_e_ev": 0.106}
{"conformer": "3", "shape": "H19-N1-C2-C3 165°; N1-C2-C3-C4 65°; C2-C3-C4-N5 -54°; C3-C4-N5-C6 -79°; C4-N5-C6-N7 -76°; hydrogen bond O11-H···N1 1.71 Å", "delta_e_ev": 0.154}
{"conformer": "4", "shape": "H19-N1-C2-C3 170°; N1-C2-C3-C4 52°; C2-C3-C4-N5 50°; C3-C4-N5-C6 -149°; C4-N5-C6-N7 -104°; hydrogen bond O11-H···N1 1.76 Å", "delta_e_ev": 0.155}

## O=C(O)CC(=S)OCOC(F)(F)F

{"conformer": "1", "shape": "O1-C2-O3-H14 0°; O1-C2-C4-C5 4°; C2-C4-C5-S6 -105°; C4-C5-O7-C8 -176°; C5-O7-C8-O9 -81°", "delta_e_ev": 0.000}
{"conformer": "2", "shape": "O1-C2-O3-H14 0°; O1-C2-C4-C5 1°; C2-C4-C5-S6 -103°; C4-C5-O7-C8 -176°; C5-O7-C8-O9 177°", "delta_e_ev": 0.008}
{"conformer": "3", "shape": "O1-C2-O3-H14 0°; O1-C2-C4-C5 0°; C2-C4-C5-S6 -100°; C4-C5-O7-C8 -175°; C5-O7-C8-O9 -176°", "delta_e_ev": 0.011}
{"conformer": "4", "shape": "O1-C2-O3-H14 1°; O1-C2-C4-C5 -142°; C2-C4-C5-S6 -123°; C4-C5-O7-C8 -177°; C5-O7-C8-O9 179°", "delta_e_ev": 0.034}
{"conformer": "5", "shape": "O1-C2-O3-H14 1°; O1-C2-C4-C5 -146°; C2-C4-C5-S6 -119°; C4-C5-O7-C8 -178°; C5-O7-C8-O9 177°", "delta_e_ev": 0.043}